Calculated positions (Å), displacements from the relaxed shape (Å), forces (kJ/mol/Å, ±0.9) and work on the way back, half of force times distance (kJ/mol), distorted molecules. Atoms in the order of the SMILES, hydrogens last

C=C(C)C(=C)/C=C/S(C)(=O)=O

atom,x (Å),y (Å),z (Å),dx (Å),dy (Å),dz (Å),Fx (kJ/mol/Å),Fy (kJ/mol/Å),Fz (kJ/mol/Å),work (kJ/mol)
C1,1.710,1.245,-2.039,-0.041,0.006,-0.152,188.1,109.2,485.8,40.4
C2,0.513,0.937,-1.573,0.055,-0.132,0.032,-110.0,2.9,-196.5,6.4
C3,-0.568,0.408,-2.503,-0.054,-0.053,0.073,563.8,715.3,-311.1,45.5
C4,0.030,1.432,-0.333,0.126,-0.084,-0.034,-210.6,412.9,229.0,34.5
C5,-0.225,2.843,-0.159,-0.033,0.026,-0.173,-339.7,-1113.7,989.4,94.5
C6,-0.512,0.490,0.660,0.035,-0.024,-0.005,-47.6,394.4,80.4,5.8
C7,-0.358,-0.771,0.671,-0.041,0.028,0.119,92.8,-568.7,-379.3,32.4
S8,-1.134,-1.873,1.839,-0.178,0.037,0.095,1944.8,-1888.7,-2585.6,330.8
C9,0.588,-2.421,2.528,0.096,0.136,0.008,-522.0,-788.1,-167.7,79.3
O10,-1.615,-1.207,2.712,0.068,-0.047,-0.015,-1533.6,1683.5,2347.8,109.3
O11,-1.515,-3.016,0.959,0.073,-0.030,-0.079,-94.1,226.5,273.4,17.6
H12,2.411,1.691,-1.095,-0.015,0.004,0.076,-130.5,-104.9,-328.1,11.7
H13,2.025,0.840,-2.939,-0.133,-0.091,-0.099,101.8,-15.9,-148.0,-1.3
H14,-1.192,1.230,-2.801,0.075,0.034,0.060,-53.1,45.3,24.6,0.5
H15,-1.062,-0.271,-2.150,-0.014,0.110,-0.017,-525.6,-723.6,364.3,39.2
H16,-0.081,0.157,-3.408,-0.078,0.039,0.065,39.0,-80.2,-93.1,6.1
H17,0.099,3.486,-0.686,-0.043,-0.095,-0.013,390.1,798.0,-704.8,41.7
H18,-0.561,3.156,0.960,0.045,0.025,-0.003,49.9,-67.8,-284.5,-0.7
H19,-1.081,0.831,1.525,0.006,-0.033,-0.013,8.2,77.8,-25.4,1.1
H20,0.147,-1.338,-0.296,-0.064,-0.085,-0.021,-109.5,125.9,271.2,4.7
H21,1.084,-1.684,2.989,0.061,0.065,-0.023,172.6,226.0,191.7,-10.4
H22,1.118,-3.172,1.823,0.009,-0.128,0.054,-60.0,201.2,76.9,11.1
H23,0.017,-3.497,3.248,-0.123,-0.211,0.001,185.3,333.2,-110.2,46.6

Sum of the work: 946.9 kJ/mol. Energy above the relaxed shape: 876.5 kJ/mol

C=CC/C=C\CO[C@H](C=C)N(C)C

atom,x (Å),y (Å),z (Å),dx (Å),dy (Å),dz (Å),Fx (kJ/mol/Å),Fy (kJ/mol/Å),Fz (kJ/mol/Å),work (kJ/mol)
C1,-3.331,-0.087,2.949,0.046,0.063,0.040,-13.3,-831.8,-150.4,29.5
C2,-2.489,-0.177,1.997,-0.077,0.046,0.002,239.3,13.0,-144.4,9.1
C3,-1.945,-1.414,1.467,-0.122,0.092,-0.018,304.5,-168.3,60.0,26.9
C4,-0.370,-1.667,1.848,0.006,-0.042,-0.028,-96.0,164.3,-97.5,2.4
C5,0.714,-1.674,1.034,0.035,0.057,-0.028,-111.2,24.2,209.9,4.2
C6,0.647,-1.659,-0.405,-0.011,0.106,0.030,408.3,-536.0,4.4,30.6
O7,1.295,-0.663,-1.019,0.005,-0.048,-0.029,140.8,188.9,-228.2,0.9
C8,0.489,0.494,-1.052,-0.009,-0.072,-0.172,408.2,35.7,1129.2,100.2
C9,-0.395,0.678,-2.045,0.072,-0.019,-0.017,-421.4,178.2,-426.2,13.2
C10,-0.504,-0.098,-3.132,0.024,0.037,-0.067,480.4,-193.9,565.2,16.8
N11,1.453,1.718,-0.624,0.129,-0.016,0.142,-976.4,-186.0,-1525.0,169.8
C12,2.168,1.852,-1.920,-0.046,-0.078,-0.018,134.5,837.9,971.2,44.5
C13,2.084,1.787,0.409,0.015,0.037,-0.074,485.8,-514.8,1118.6,47.3
H14,-3.743,-1.068,3.220,0.069,-0.024,-0.115,-17.9,66.9,57.7,4.7
H15,-3.576,0.697,3.363,0.182,-0.105,0.111,-261.7,737.6,387.3,41.0
H16,-2.018,0.681,1.624,-0.025,-0.012,0.034,57.5,129.8,-54.2,2.4
H17,-2.383,-2.299,1.869,0.001,0.043,-0.040,-86.8,-47.5,39.4,1.9
H18,-2.073,-1.454,0.426,-0.136,0.102,0.024,5.7,-10.1,-149.4,2.7
H19,-0.155,-1.557,2.896,0.038,0.039,-0.049,-23.7,-35.1,41.8,2.2
H20,1.694,-1.708,1.492,0.027,0.066,-0.015,4.3,-1.2,1.4,0.0
H21,1.308,-2.753,-0.717,0.070,-0.139,0.080,-198.6,278.0,42.0,24.6
H22,-0.304,-1.743,-0.713,0.053,0.120,0.113,-333.7,-59.1,-133.3,19.9
H23,-0.007,0.370,0.118,0.071,-0.136,0.067,14.5,71.6,-291.1,14.1
H24,-1.139,1.508,-1.935,0.003,-0.033,0.022,104.1,-50.1,-4.5,-0.9
H25,0.076,-1.029,-3.078,-0.075,-0.057,0.067,-5.6,48.7,-68.5,3.5
H26,-1.146,0.062,-3.808,0.105,0.049,0.047,-457.1,102.4,-482.9,32.8
H27,1.633,1.993,-2.651,-0.007,0.049,0.174,-562.8,72.0,-706.8,57.8
H28,2.874,1.253,-1.984,-0.104,0.105,-0.009,615.1,-576.9,-89.0,61.9
H29,2.692,2.935,-1.773,-0.020,0.043,0.016,-65.4,-209.4,-57.5,4.3
H30,1.435,1.653,1.363,0.051,0.053,0.047,64.9,-18.7,-126.9,1.8
H31,2.413,2.725,0.562,-0.133,0.003,-0.036,221.9,297.5,47.3,15.2
H32,2.898,0.881,0.466,0.057,-0.092,-0.057,-58.2,192.2,60.5,12.2

Sum of the work: 797.3 kJ/mol. Energy above the relaxed shape: 763.1 kJ/mol

CN(C)CSC[SiH3]

atom,x (Å),y (Å),z (Å),dx (Å),dy (Å),dz (Å),Fx (kJ/mol/Å),Fy (kJ/mol/Å),Fz (kJ/mol/Å),work (kJ/mol)
C1,-0.671,2.450,-0.935,0.046,-0.019,0.015,-210.1,-3.8,-158.2,6.0
N2,-0.628,1.097,-1.472,0.034,-0.006,-0.034,-97.2,4.3,85.3,3.1
C3,-1.737,0.298,-0.917,0.007,-0.009,-0.025,53.4,149.6,68.0,1.3
C4,0.635,0.504,-1.264,0.007,-0.002,-0.008,37.9,80.4,81.3,0.3
S5,1.247,0.237,0.496,0.036,0.016,0.022,-43.4,-76.1,-53.1,2.0
C6,0.727,-1.517,0.755,0.022,-0.027,0.005,-127.6,61.8,5.0,2.2
Si7,1.404,-2.083,2.407,0.004,0.013,0.023,-96.4,-122.0,-63.4,1.7
H8,-0.604,2.520,0.120,-0.010,-0.009,-0.019,30.0,-9.4,117.8,1.2
H9,0.051,3.052,-1.426,-0.017,-0.004,-0.002,87.0,47.1,-24.3,0.8
H10,-1.660,2.873,-1.237,0.019,-0.032,-0.021,61.6,-20.1,31.6,-0.6
H11,-2.680,0.761,-1.153,0.015,0.021,0.045,-28.7,7.4,-49.4,1.2
H12,-1.728,0.268,0.177,-0.009,0.001,-0.029,29.6,2.6,20.8,0.4
H13,-1.687,-0.694,-1.255,-0.002,0.015,0.027,-0.7,-124.8,-69.3,1.9
H14,1.378,1.140,-1.706,-0.002,-0.015,-0.004,43.2,32.4,-14.2,0.3
H15,0.659,-0.417,-1.759,-0.001,0.049,-0.011,18.4,-155.4,-48.2,3.6
H16,1.067,-2.162,-0.058,-0.025,-0.042,-0.005,19.3,12.8,3.2,0.5
H17,-0.405,-1.582,0.763,-0.023,-0.003,0.000,117.9,10.5,5.4,1.4
H18,2.827,-2.075,2.317,-0.047,-0.001,-0.030,95.6,4.0,12.5,2.4
H19,0.901,-1.271,3.481,-0.022,-0.030,-0.005,-14.8,46.1,49.8,0.7
H20,0.914,-3.501,2.616,-0.024,-0.020,0.004,24.8,52.5,-1.0,0.8

Sum of the work: 31.2 kJ/mol. Energy above the relaxed shape: 31.4 kJ/mol

COC[C@H]1C[C@@H]1/C=C\CCO

atom,x (Å),y (Å),z (Å),dx (Å),dy (Å),dz (Å),Fx (kJ/mol/Å),Fy (kJ/mol/Å),Fz (kJ/mol/Å),work (kJ/mol)
C1,3.599,-0.691,-1.785,0.000,0.000,0.000,2.1,0.5,0.7,0.0
O2,2.303,-0.155,-1.672,0.000,0.000,0.000,-1.0,1.4,0.4,0.0
C3,1.319,-1.154,-1.826,0.000,0.000,0.000,1.2,-3.9,-2.1,0.0
C4,-0.034,-0.529,-1.746,0.000,0.000,0.000,5.9,-9.4,2.2,0.0
C5,-1.177,-1.351,-1.236,0.000,0.000,0.000,6.0,-12.8,-0.6,0.0
C6,-0.611,-0.236,-0.384,0.000,0.000,0.000,-119.1,99.9,-95.6,0.0
C7,-1.494,1.016,-0.303,-0.077,0.032,-0.102,569.9,-170.3,850.4,68.0
C8,-1.429,1.780,0.875,0.000,0.000,0.000,-89.3,-74.5,-274.6,0.0
C9,-0.650,1.569,2.137,0.000,0.000,0.000,6.5,-24.7,-24.8,0.0
C10,-1.502,0.878,3.199,0.000,0.000,0.000,-3.4,-2.4,-3.2,0.0
O11,-1.893,-0.423,2.796,0.000,0.000,0.000,0.3,1.2,1.1,0.0
H12,3.756,-1.148,-2.768,0.000,0.000,0.000,-0.1,-0.2,-0.3,0.0
H13,4.303,0.127,-1.656,0.000,0.000,0.000,-0.5,-0.1,-0.4,0.0
H14,3.784,-1.447,-1.016,0.000,0.000,0.000,-0.4,-0.5,0.1,0.0
H15,1.426,-1.912,-1.037,0.000,0.000,0.000,-0.9,1.0,-1.0,0.0
H16,1.453,-1.661,-2.790,0.000,0.000,0.000,1.1,-1.0,-0.6,0.0
H17,-0.256,0.192,-2.521,0.000,0.000,0.000,2.8,0.3,-1.1,0.0
H18,-2.150,-1.194,-1.677,0.000,0.000,0.000,0.8,-2.7,1.6,0.0
H19,-0.973,-2.365,-0.925,0.000,0.000,0.000,0.6,-3.0,-3.2,0.0
H20,-0.006,-0.549,0.454,0.000,0.000,0.000,-17.0,28.2,9.6,0.0
H21,-2.053,1.249,-1.041,0.000,0.000,0.000,-361.5,153.9,-473.7,0.0
H22,-2.092,2.638,0.857,0.000,0.000,0.000,-1.5,16.2,21.1,0.0
H23,0.238,0.964,1.956,0.000,0.000,0.000,-0.6,0.6,1.0,0.0
H24,-0.317,2.532,2.530,0.000,0.000,0.000,-3.6,0.7,-5.2,0.0
H25,-0.932,0.749,4.116,0.000,0.000,0.000,1.6,0.8,-0.2,0.0
H26,-2.380,1.491,3.429,0.000,0.000,0.000,0.1,0.2,-0.4,0.0
H27,-2.308,-0.339,1.933,0.000,0.000,0.000,0.0,0.3,-1.6,0.0

Sum of the work: 68.0 kJ/mol. Energy above the relaxed shape: 62.7 kJ/mol